**Computed electron affinities of radicals (isolated molecules, 298.15 K, ±0.6 kcal/mol)**

{"radical": "[CH2]C(=O)c1cc(SC)cc(C=O)n1", "anion": "[CH2-]C(=O)c1cc(SC)cc(C=O)n1", "electron_affinity_kcal_per_mol": 55.3}
{"radical": "CSc1cc(C[NH])nc(C2CC2)c1", "anion": "CSc1cc(C[NH-])nc(C2CC2)c1", "electron_affinity_kcal_per_mol": 23.0}